Tautomers, calculated (gas phase, 298.15 K, machine-learned potential, ±0.3 kcal/mol):

| tautomer A | tautomer B | ΔH (A to B) (kcal/mol) | ΔG (A to B) (kcal/mol) | B at equilibrium (%) |
| --- | --- | --- | --- | --- |
| CC(=O)CC(C)=O | C=C(O)C=C(C)O | 15.0 | 15.9 | <1 |
| CC(=O)CC(C)=O | C=C(O)CC(C)=O | 10.3 | 10.9 | <1 |
| CC(=O)CC(C)=O | CC(=O)C=C(C)O | -3.7 | -3.2 | >99 |
| CC(=O)CC(C)=O | C=C(O)CC(=C)O | 22.7 | 23.7 | <1 |